## Reaction energies, computed (isolated molecules, 298.15 K, ±0.5 kcal/mol)

reaction: type; heat of reaction (kcal/mol); Gibbs energy of reaction (kcal/mol)
Oc1nc(Cl)n[nH]1 + Br (hydrogen bromide) = Oc1nc(Br)n[nH]1 + Cl (hydrogen chloride): reverse of the exchange of bromine for chlorine; -0.5; -0.5